Enthalpies of isomers, calculated (gas phase, 298.15 K, ±1.2 kJ/mol)

C10H12BClN2O4

isomer,relative enthalpy (kJ/mol)
N#C[C@@](O)(NB(O)O)c1cccc([C@@H](Cl)CO)c1,0
N#C[C@@](O)(NB(O)O)c1cccc([C@H](Cl)CO)c1,5

C10H14O

isomer,relative enthalpy (kJ/mol)
C=C[C@@H](C=O)/C=C/C1CCC1,0
C=C[C@@H](C=O)/C=C\C1CCC1,4

C15H23N3

isomer,relative enthalpy (kJ/mol)
c1cnc(C[C@@]23CCCC[C@H]2CCCCN3)cn1,0
c1cnc(C[C@@]23CCCC[C@@H]2CCCCN3)cn1,3